**Conformers (calculated, isolated molecules, atoms numbered as in the SMILES, hydrogens last, from a machine-learned potential, ±0.4 kJ/mol)**

**CC[C@H]1CC[C@H](S(C)(=O)=O)C1=O**

conformer: shape | ΔE (kJ/mol)
1: C1-C2-C3-C4 65°; C5-C6-S7-C8 177° | 0.0
2: C1-C2-C3-C4 -56°; C5-C6-S7-C8 177° | 1.9
3: C1-C2-C3-C4 73°; C5-C6-S7-C8 177° | 3.4
4: C1-C2-C3-C4 177°; C5-C6-S7-C8 178° | 4.4
5: C1-C2-C3-C4 -56°; C5-C6-S7-C8 176° | 4.4

**C[Si](C)(C)C1=CCC[C@H]1c1ccccc1**

1: C1-Si2-C5-C6 -106°; C8-C9-C10-C11 -120° | 0.0
2: C1-Si2-C5-C6 -119°; C8-C9-C10-C11 -105° | 0.2
3: C1-Si2-C5-C6 -167°; C8-C9-C10-C11 -100° | 4.5